Enthalpies of isomers of C9H15O3P, computed (isolated molecules, 298.15 K, machine-learned potential, ±0.2 kcal/mol)

| isomer | ΔH relative to the lowest isomer listed (kcal/mol) |
| --- | --- |
| C=C[C@H](OC/C=C/P(C)C)C(=O)O | 0.0 |
| C=C[C@H](OC/C=C\P(C)C)C(=O)O | 1.8 |